Bond dissociation enthalpies, computed (isolated molecules, 298.15 K, some bonds left out, from a machine-learned potential, ±0.5 kcal/mol)

**COCNC(=O)OCN**

{"bond": "C-O", "radicals_formed": "methoxy radical, C[O] + [CH2]NC(=O)OCN", "bond_dissociation_enthalpy_kcal_per_mol": 81.6}
{"bond": "C-O", "radicals_formed": "methyl radical, [CH3] + NCOC(=O)NC[O]", "bond_dissociation_enthalpy_kcal_per_mol": 84.2}
{"bond": "C-O", "radicals_formed": "COCNC([O])=O + [CH2]N", "bond_dissociation_enthalpy_kcal_per_mol": 87.5}
{"bond": "C-N", "radicals_formed": "[CH2]OC(=O)NCOC + amino radical, [NH2]", "bond_dissociation_enthalpy_kcal_per_mol": 90.5}
{"bond": "C-H", "radicals_formed": "CO[CH]NC(=O)OCN + hydrogen atom, [H]", "bond_dissociation_enthalpy_kcal_per_mol": 94.8}
{"bond": "C-N", "radicals_formed": "[CH2]OC + [NH]C(=O)OCN", "bond_dissociation_enthalpy_kcal_per_mol": 95.5}
{"bond": "C-H", "radicals_formed": "[CH2]OCNC(=O)OCN + hydrogen atom, [H]", "bond_dissociation_enthalpy_kcal_per_mol": 96.7}
{"bond": "C-H", "radicals_formed": "COCNC(=O)O[CH]N + hydrogen atom, [H]", "bond_dissociation_enthalpy_kcal_per_mol": 97.2}
{"bond": "C-O", "radicals_formed": "COCN[C]=O + NC[O]", "bond_dissociation_enthalpy_kcal_per_mol": 99.0}
{"bond": "C-N", "radicals_formed": "COC[NH] + NCO[C]=O", "bond_dissociation_enthalpy_kcal_per_mol": 101.3}
{"bond": "N-H", "radicals_formed": "COCNC(=O)OC[NH] + hydrogen atom, [H]", "bond_dissociation_enthalpy_kcal_per_mol": 103.0}
{"bond": "N-H", "radicals_formed": "COC[N]C(=O)OCN + hydrogen atom, [H]", "bond_dissociation_enthalpy_kcal_per_mol": 107.5}

**COCNC(=O)OCN(C)C**

{"bond": "C-N", "radicals_formed": "C[N]COC(=O)NCOC + methyl radical, [CH3]", "bond_dissociation_enthalpy_kcal_per_mol": 81.8}
{"bond": "C-N", "radicals_formed": "[CH2]OC(=O)NCOC + C[N]C", "bond_dissociation_enthalpy_kcal_per_mol": 83.3}
{"bond": "C-O", "radicals_formed": "methoxy radical, C[O] + [CH2]NC(=O)OCN(C)C", "bond_dissociation_enthalpy_kcal_per_mol": 83.5}
{"bond": "C-O", "radicals_formed": "methyl radical, [CH3] + CN(C)COC(=O)NC[O]", "bond_dissociation_enthalpy_kcal_per_mol": 83.9}
{"bond": "C-O", "radicals_formed": "COCNC([O])=O + [CH2]N(C)C", "bond_dissociation_enthalpy_kcal_per_mol": 85.5}
{"bond": "C-H", "radicals_formed": "[CH2]N(C)COC(=O)NCOC + hydrogen atom, [H]", "bond_dissociation_enthalpy_kcal_per_mol": 93.8}
{"bond": "C-H", "radicals_formed": "CO[CH]NC(=O)OCN(C)C + hydrogen atom, [H]", "bond_dissociation_enthalpy_kcal_per_mol": 94.9}
{"bond": "C-N", "radicals_formed": "[CH2]OC + CN(C)COC([NH])=O", "bond_dissociation_enthalpy_kcal_per_mol": 96.0}
{"bond": "C-H", "radicals_formed": "COCNC(=O)O[CH]N(C)C + hydrogen atom, [H]", "bond_dissociation_enthalpy_kcal_per_mol": 96.2}
{"bond": "C-H", "radicals_formed": "[CH2]OCNC(=O)OCN(C)C + hydrogen atom, [H]", "bond_dissociation_enthalpy_kcal_per_mol": 96.8}
{"bond": "C-O", "radicals_formed": "COCN[C]=O + CN(C)C[O]", "bond_dissociation_enthalpy_kcal_per_mol": 99.2}
{"bond": "C-N", "radicals_formed": "COC[NH] + CN(C)CO[C]=O", "bond_dissociation_enthalpy_kcal_per_mol": 100.3}
{"bond": "N-H", "radicals_formed": "COC[N]C(=O)OCN(C)C + hydrogen atom, [H]", "bond_dissociation_enthalpy_kcal_per_mol": 108.7}

**COCNC(=O)OCO**

{"bond": "C-O", "radicals_formed": "methoxy radical, C[O] + [CH2]NC(=O)OCO", "bond_dissociation_enthalpy_kcal_per_mol": 83.7}
{"bond": "C-O", "radicals_formed": "methyl radical, [CH3] + [O]CNC(=O)OCO", "bond_dissociation_enthalpy_kcal_per_mol": 84.9}
{"bond": "C-O", "radicals_formed": "COCNC([O])=O + [CH2]O", "bond_dissociation_enthalpy_kcal_per_mol": 94.2}
{"bond": "C-H", "radicals_formed": "CO[CH]NC(=O)OCO + hydrogen atom, [H]", "bond_dissociation_enthalpy_kcal_per_mol": 95.7}
{"bond": "C-H", "radicals_formed": "[CH2]OCNC(=O)OCO + hydrogen atom, [H]", "bond_dissociation_enthalpy_kcal_per_mol": 97.2}
{"bond": "C-N", "radicals_formed": "[CH2]OC + [NH]C(=O)OCO", "bond_dissociation_enthalpy_kcal_per_mol": 98.2}
{"bond": "C-H", "radicals_formed": "COCNC(=O)O[CH]O + hydrogen atom, [H]", "bond_dissociation_enthalpy_kcal_per_mol": 98.2}
{"bond": "C-O", "radicals_formed": "COCN[C]=O + [O]CO", "bond_dissociation_enthalpy_kcal_per_mol": 99.6}
{"bond": "C-O", "radicals_formed": "[CH2]OC(=O)NCOC + hydroxyl radical, [OH]", "bond_dissociation_enthalpy_kcal_per_mol": 101.4}
{"bond": "C-N", "radicals_formed": "COC[NH] + O=[C]OCO", "bond_dissociation_enthalpy_kcal_per_mol": 104.5}
{"bond": "O-H", "radicals_formed": "COCNC(=O)OC[O] + hydrogen atom, [H]", "bond_dissociation_enthalpy_kcal_per_mol": 107.5}
{"bond": "N-H", "radicals_formed": "COC[N]C(=O)OCO + hydrogen atom, [H]", "bond_dissociation_enthalpy_kcal_per_mol": 110.4}

**COCNC(=O)OCOC**

{"bond": "C-O", "radicals_formed": "COCNC(=O)OC[O] + methyl radical, [CH3]", "bond_dissociation_enthalpy_kcal_per_mol": 82.8}
{"bond": "C-O", "radicals_formed": "methoxy radical, C[O] + [CH2]NC(=O)OCOC", "bond_dissociation_enthalpy_kcal_per_mol": 83.6}
{"bond": "C-O", "radicals_formed": "methyl radical, [CH3] + COCOC(=O)NC[O]", "bond_dissociation_enthalpy_kcal_per_mol": 84.8}
{"bond": "C-O", "radicals_formed": "[CH2]OC(=O)NCOC + methoxy radical, C[O]", "bond_dissociation_enthalpy_kcal_per_mol": 89.6}
{"bond": "C-O", "radicals_formed": "COCNC([O])=O + [CH2]OC", "bond_dissociation_enthalpy_kcal_per_mol": 90.7}
{"bond": "C-H", "radicals_formed": "CO[CH]NC(=O)OCOC + hydrogen atom, [H]", "bond_dissociation_enthalpy_kcal_per_mol": 96.9}
{"bond": "C-O", "radicals_formed": "COCN[C]=O + COC[O]", "bond_dissociation_enthalpy_kcal_per_mol": 97.1}
{"bond": "C-H", "radicals_formed": "[CH2]OCOC(=O)NCOC + hydrogen atom, [H]", "bond_dissociation_enthalpy_kcal_per_mol": 97.3}
{"bond": "C-N", "radicals_formed": "[CH2]OC + COCOC([NH])=O", "bond_dissociation_enthalpy_kcal_per_mol": 97.9}
{"bond": "C-H", "radicals_formed": "CO[CH]OC(=O)NCOC + hydrogen atom, [H]", "bond_dissociation_enthalpy_kcal_per_mol": 99.0}
{"bond": "C-N", "radicals_formed": "COC[NH] + COCO[C]=O", "bond_dissociation_enthalpy_kcal_per_mol": 102.3}
{"bond": "N-H", "radicals_formed": "COC[N]C(=O)OCOC + hydrogen atom, [H]", "bond_dissociation_enthalpy_kcal_per_mol": 110.1}

**COCNC(=O)OCOC(C)=O**

{"bond": "C-O", "radicals_formed": "methoxy radical, C[O] + [CH2]NC(=O)OCOC(C)=O", "bond_dissociation_enthalpy_kcal_per_mol": 83.6}
{"bond": "C-O", "radicals_formed": "methyl radical, [CH3] + CC(=O)OCOC(=O)NC[O]", "bond_dissociation_enthalpy_kcal_per_mol": 84.9}
{"bond": "C-O", "radicals_formed": "[CH2]OC(=O)NCOC + CC([O])=O", "bond_dissociation_enthalpy_kcal_per_mol": 90.3}
{"bond": "C-O", "radicals_formed": "COCNC([O])=O + [CH2]OC(C)=O", "bond_dissociation_enthalpy_kcal_per_mol": 91.1}
{"bond": "C-C", "radicals_formed": "COCNC(=O)OCO[C]=O + methyl radical, [CH3]", "bond_dissociation_enthalpy_kcal_per_mol": 95.2}
{"bond": "C-O", "radicals_formed": "COCNC(=O)OC[O] + acetyl radical, C[C]=O", "bond_dissociation_enthalpy_kcal_per_mol": 96.5}
{"bond": "C-H", "radicals_formed": "CO[CH]NC(=O)OCOC(C)=O + hydrogen atom, [H]", "bond_dissociation_enthalpy_kcal_per_mol": 96.8}
{"bond": "C-O", "radicals_formed": "COCN[C]=O + CC(=O)OC[O]", "bond_dissociation_enthalpy_kcal_per_mol": 96.9}
{"bond": "C-H", "radicals_formed": "[CH2]OCNC(=O)OCOC(C)=O + hydrogen atom, [H]", "bond_dissociation_enthalpy_kcal_per_mol": 98.1}
{"bond": "C-N", "radicals_formed": "[CH2]OC + CC(=O)OCOC([NH])=O", "bond_dissociation_enthalpy_kcal_per_mol": 98.4}
{"bond": "C-H", "radicals_formed": "[CH2]C(=O)OCOC(=O)NCOC + hydrogen atom, [H]", "bond_dissociation_enthalpy_kcal_per_mol": 98.5}
{"bond": "C-H", "radicals_formed": "COCNC(=O)O[CH]OC(C)=O + hydrogen atom, [H]", "bond_dissociation_enthalpy_kcal_per_mol": 102.5}
{"bond": "C-N", "radicals_formed": "COC[NH] + CC(=O)OCO[C]=O", "bond_dissociation_enthalpy_kcal_per_mol": 103.7}
{"bond": "N-H", "radicals_formed": "COC[N]C(=O)OCOC(C)=O + hydrogen atom, [H]", "bond_dissociation_enthalpy_kcal_per_mol": 111.7}

**COCNC(=O)OCS**

{"bond": "C-S", "radicals_formed": "[CH2]OC(=O)NCOC + sulfanyl radical, [SH]", "bond_dissociation_enthalpy_kcal_per_mol": 74.8}
{"bond": "C-O", "radicals_formed": "methoxy radical, C[O] + [CH2]NC(=O)OCS", "bond_dissociation_enthalpy_kcal_per_mol": 83.6}
{"bond": "C-O", "radicals_formed": "COCNC([O])=O + [CH2]S", "bond_dissociation_enthalpy_kcal_per_mol": 83.8}
{"bond": "C-O", "radicals_formed": "methyl radical, [CH3] + [O]CNC(=O)OCS", "bond_dissociation_enthalpy_kcal_per_mol": 84.8}
{"bond": "S-H", "radicals_formed": "COCNC(=O)OC[S] + hydrogen atom, [H]", "bond_dissociation_enthalpy_kcal_per_mol": 87.9}
{"bond": "C-H", "radicals_formed": "CO[CH]NC(=O)OCS + hydrogen atom, [H]", "bond_dissociation_enthalpy_kcal_per_mol": 95.7}
{"bond": "C-H", "radicals_formed": "[CH2]OCNC(=O)OCS + hydrogen atom, [H]", "bond_dissociation_enthalpy_kcal_per_mol": 97.0}
{"bond": "C-H", "radicals_formed": "COCNC(=O)O[CH]S + hydrogen atom, [H]", "bond_dissociation_enthalpy_kcal_per_mol": 97.1}
{"bond": "C-N", "radicals_formed": "[CH2]OC + [NH]C(=O)OCS", "bond_dissociation_enthalpy_kcal_per_mol": 97.7}
{"bond": "C-O", "radicals_formed": "COCN[C]=O + [O]CS", "bond_dissociation_enthalpy_kcal_per_mol": 99.4}
{"bond": "C-N", "radicals_formed": "COC[NH] + O=[C]OCS", "bond_dissociation_enthalpy_kcal_per_mol": 103.9}
{"bond": "N-H", "radicals_formed": "COC[N]C(=O)OCS + hydrogen atom, [H]", "bond_dissociation_enthalpy_kcal_per_mol": 110.2}

**COCNC(=O)OCc1ccccc1**

{"bond": "C-O", "radicals_formed": "COCNC([O])=O + benzyl radical, [CH2]c1ccccc1", "bond_dissociation_enthalpy_kcal_per_mol": 77.3}
{"bond": "C-O", "radicals_formed": "methoxy radical, C[O] + [CH2]NC(=O)OCc1ccccc1", "bond_dissociation_enthalpy_kcal_per_mol": 83.9}
{"bond": "C-O", "radicals_formed": "methyl radical, [CH3] + [O]CNC(=O)OCc1ccccc1", "bond_dissociation_enthalpy_kcal_per_mol": 85.0}
{"bond": "C-H", "radicals_formed": "COCNC(=O)O[CH]c1ccccc1 + hydrogen atom, [H]", "bond_dissociation_enthalpy_kcal_per_mol": 86.6}
{"bond": "C-H", "radicals_formed": "CO[CH]NC(=O)OCc1ccccc1 + hydrogen atom, [H]", "bond_dissociation_enthalpy_kcal_per_mol": 96.1}
{"bond": "C-H", "radicals_formed": "[CH2]OCNC(=O)OCc1ccccc1 + hydrogen atom, [H]", "bond_dissociation_enthalpy_kcal_per_mol": 97.1}
{"bond": "C-N", "radicals_formed": "[CH2]OC + [NH]C(=O)OCc1ccccc1", "bond_dissociation_enthalpy_kcal_per_mol": 97.5}
{"bond": "C-O", "radicals_formed": "COCN[C]=O + [O]Cc1ccccc1", "bond_dissociation_enthalpy_kcal_per_mol": 100.2}
{"bond": "C-C", "radicals_formed": "[CH2]OC(=O)NCOC + phenyl radical, [c]1ccccc1", "bond_dissociation_enthalpy_kcal_per_mol": 102.3}
{"bond": "C-N", "radicals_formed": "COC[NH] + O=[C]OCc1ccccc1", "bond_dissociation_enthalpy_kcal_per_mol": 102.9}
{"bond": "N-H", "radicals_formed": "COC[N]C(=O)OCc1ccccc1 + hydrogen atom, [H]", "bond_dissociation_enthalpy_kcal_per_mol": 109.7}
{"bond": "C-H", "radicals_formed": "COCNC(=O)OCc1c[c]ccc1 + hydrogen atom, [H]", "bond_dissociation_enthalpy_kcal_per_mol": 112.7}
{"bond": "C-H", "radicals_formed": "COCNC(=O)OCc1cc[c]cc1 + hydrogen atom, [H]", "bond_dissociation_enthalpy_kcal_per_mol": 112.8}
{"bond": "C-H", "radicals_formed": "COCNC(=O)OCc1[c]cccc1 + hydrogen atom, [H]", "bond_dissociation_enthalpy_kcal_per_mol": 113.1}

**COCOC(=O)NCC(C)C**

{"bond": "C-O", "radicals_formed": "methyl radical, [CH3] + CC(C)CNC(=O)OC[O]", "bond_dissociation_enthalpy_kcal_per_mol": 82.3}
{"bond": "C-C", "radicals_formed": "[CH2]NC(=O)OCOC + isopropyl radical, C[CH]C", "bond_dissociation_enthalpy_kcal_per_mol": 82.4}
{"bond": "C-O", "radicals_formed": "methoxy radical, C[O] + [CH2]OC(=O)NCC(C)C", "bond_dissociation_enthalpy_kcal_per_mol": 89.2}
{"bond": "C-O", "radicals_formed": "[CH2]OC + CC(C)CNC([O])=O", "bond_dissociation_enthalpy_kcal_per_mol": 89.8}
{"bond": "C-C", "radicals_formed": "C[CH]CNC(=O)OCOC + methyl radical, [CH3]", "bond_dissociation_enthalpy_kcal_per_mol": 89.9}
{"bond": "C-H", "radicals_formed": "COCOC(=O)N[CH]C(C)C + hydrogen atom, [H]", "bond_dissociation_enthalpy_kcal_per_mol": 95.4}
{"bond": "C-O", "radicals_formed": "COC[O] + CC(C)CN[C]=O", "bond_dissociation_enthalpy_kcal_per_mol": 96.5}
{"bond": "C-H", "radicals_formed": "[CH2]OCOC(=O)NCC(C)C + hydrogen atom, [H]", "bond_dissociation_enthalpy_kcal_per_mol": 97.4}
{"bond": "C-H", "radicals_formed": "COCOC(=O)NC[C](C)C + hydrogen atom, [H]", "bond_dissociation_enthalpy_kcal_per_mol": 97.5}
{"bond": "C-N", "radicals_formed": "COCOC([NH])=O + [CH2]C(C)C", "bond_dissociation_enthalpy_kcal_per_mol": 97.7}
{"bond": "C-H", "radicals_formed": "CO[CH]OC(=O)NCC(C)C + hydrogen atom, [H]", "bond_dissociation_enthalpy_kcal_per_mol": 98.5}
{"bond": "C-N", "radicals_formed": "COCO[C]=O + CC(C)C[NH]", "bond_dissociation_enthalpy_kcal_per_mol": 101.1}
{"bond": "C-H", "radicals_formed": "[CH2]C(C)CNC(=O)OCOC + hydrogen atom, [H]", "bond_dissociation_enthalpy_kcal_per_mol": 101.9}
{"bond": "N-H", "radicals_formed": "COCOC(=O)[N]CC(C)C + hydrogen atom, [H]", "bond_dissociation_enthalpy_kcal_per_mol": 108.1}